# Calculated geometry of CC(=O)Oc1ccc2nc(C(F)(F)F)[nH]c2c1, C10H7F3N2O2 (isolated molecules, Å, at the energy minimum)

24
CC(=O)Oc1ccc2nc(C(F)(F)F)[nH]c2c1
C -2.127 -3.200 2.841
C -1.717 -2.345 1.683
O -1.961 -2.552 0.528
O -1.011 -1.268 2.134
C -0.551 -0.328 1.218
C -0.846 1.009 1.526
C -0.382 2.039 0.730
C 0.380 1.701 -0.390
N 0.953 2.520 -1.349
C 1.539 1.692 -2.162
C 2.306 2.105 -3.382
F 1.541 2.755 -4.251
F 3.335 2.888 -3.079
F 2.790 1.014 -3.999
N 1.407 0.375 -1.822
C 0.654 0.352 -0.671
C 0.204 -0.700 0.124
H -1.242 -3.520 3.388
H -2.677 -4.059 2.476
H -2.743 -2.619 3.523
H -1.439 1.209 2.406
H -0.598 3.072 0.959
H 1.774 -0.406 -2.335
H 0.410 -1.735 -0.097

Rotational constants (GHz): 1.413, 0.197, 0.181